Computed geometry (isolated molecules, Å, at the energy minimum)

19
C4H5N9O
H 0.10 -1.49 3.66
C -1.07 -2.92 1.24
H 0.34 2.04 -2.81
N 1.33 2.93 0.03
N -0.09 -0.98 1.70
N -0.22 -1.77 2.75
C -0.28 -0.08 -1.17
C 0.77 2.04 -0.75
O -0.44 0.13 -2.36
H 0.42 0.59 0.67
N 1.27 3.73 -2.01
H -1.13 -1.88 -1.27
H -1.55 -3.75 0.76
N -0.80 -2.93 2.54
C -0.62 -1.69 0.71
N 1.63 3.98 -0.80
N 0.72 2.50 -2.00
N 0.31 0.81 -0.32
N -0.70 -1.26 -0.60
SMILES: O=C(Nc1cn[nH]n1)Nc1nnn[nH]1